## Bonds broken and formed, computed (isolated molecules, 298.15 K, bond dissociation enthalpies in kJ/mol, ±3 kJ/mol)

CC(C)CNC(=O)Cc1ccccc1 + OO (hydrogen peroxide) -> CC(C)CO + O=C(Cc1ccccc1)NO; broken C-N in CC(C)CNC(=O)Cc1ccccc1 410.9, O-O in OO (hydrogen peroxide) 209.5; formed C-O in CC(C)CO 394.9, N-O in O=C(Cc1ccccc1)NO 298.4; ΔH 620.4 - 693.3 = -72.9 kJ/mol